Conformers, computed (isolated molecules, atoms numbered as in the SMILES, hydrogens last, ±0.4 kJ/mol):

CC[C@@H](O)CC(C)(C)C:

| conformer | shape | ΔE (kJ/mol) |
| --- | --- | --- |
| 1 | C1-C2-C3-O4 60°; C2-C3-O4-H16 -59°; C2-C3-C5-C6 166°; C3-C5-C6-C7 64° | 0.00 |
| 2 | C1-C2-C3-O4 165°; C2-C3-O4-H16 176°; C2-C3-C5-C6 154°; C3-C5-C6-C7 171° | 1.26 |
| 3 | C1-C2-C3-O4 -62°; C2-C3-O4-H16 -58°; C2-C3-C5-C6 160°; C3-C5-C6-C7 62° | 2.43 |
| 4 | C1-C2-C3-O4 -65°; C2-C3-O4-H16 72°; C2-C3-C5-C6 171°; C3-C5-C6-C7 74° | 3.77 |
| 5 | C1-C2-C3-O4 62°; C2-C3-O4-H16 65°; C2-C3-C5-C6 97°; C3-C5-C6-C7 66° | 5.56 |

CC[C@@H](O)CC(F)(F)F:

| conformer | shape | ΔE (kJ/mol) |
| --- | --- | --- |
| 1 | C1-C2-C3-O4 61°; C2-C3-O4-H16 -178°; C2-C3-C5-C6 166°; C3-C5-C6-F7 57° | 0.00 |
| 2 | C1-C2-C3-O4 171°; C2-C3-O4-H16 -180°; C2-C3-C5-C6 167°; C3-C5-C6-F7 177° | 2.29 |
| 3 | C1-C2-C3-O4 60°; C2-C3-O4-H16 -61°; C2-C3-C5-C6 68°; C3-C5-C6-F7 49° | 6.26 |
| 4 | C1-C2-C3-O4 -62°; C2-C3-O4-H16 -56°; C2-C3-C5-C6 65°; C3-C5-C6-F7 50° | 7.08 |
| 5 | C1-C2-C3-O4 62°; C2-C3-O4-H16 -70°; C2-C3-C5-C6 165°; C3-C5-C6-F7 66° | 7.21 |

CC[C@@H](O)CC=O:

| conformer | shape | ΔE (kJ/mol) |
| --- | --- | --- |
| 1 | C1-C2-C3-O4 61°; C2-C3-O4-H14 -174°; C2-C3-C5-C6 -180°; C3-C5-C6-O7 5°; hydrogen bond O4-H···O7 2.14 Å | 0.00 |
| 2 | C1-C2-C3-O4 173°; C2-C3-O4-H14 -174°; C2-C3-C5-C6 -179°; C3-C5-C6-O7 4°; hydrogen bond O4-H···O7 2.12 Å | 2.41 |
| 3 | C1-C2-C3-O4 174°; C2-C3-O4-H14 65°; C2-C3-C5-C6 -66°; C3-C5-C6-O7 -11°; hydrogen bond O4-H···O7 2.14 Å | 7.57 |
| 4 | C1-C2-C3-O4 61°; C2-C3-O4-H14 -82°; C2-C3-C5-C6 166°; C3-C5-C6-O7 -20° | 12.80 |
| 5 | C1-C2-C3-O4 65°; C2-C3-O4-H14 -165°; C2-C3-C5-C6 72°; C3-C5-C6-O7 6° | 13.57 |

CC[C@@H](O)CCN:

| conformer | shape | ΔE (kJ/mol) |
| --- | --- | --- |
| 1 | C1-C2-C3-O4 58°; C2-C3-O4-H14 166°; C2-C3-C5-C6 173°; C3-C5-C6-N7 64°; C5-C6-N7-H19 70°; hydrogen bond O4-H···N7 1.96 Å | 0.00 |
| 2 | C1-C2-C3-O4 175°; C2-C3-O4-H14 77°; C2-C3-C5-C6 -55°; C3-C5-C6-N7 -59°; C5-C6-N7-H19 -70°; hydrogen bond O4-H···N7 2.01 Å | 6.11 |
| 3 | C1-C2-C3-O4 177°; C2-C3-O4-H14 -169°; C2-C3-C5-C6 -160°; C3-C5-C6-N7 -44°; C5-C6-N7-H19 -178°; hydrogen bond O4-H···N7 2.22 Å | 10.32 |
| 4 | C1-C2-C3-O4 60°; C2-C3-O4-H14 -60°; C2-C3-C5-C6 176°; C3-C5-C6-N7 76°; C5-C6-N7-H19 67°; hydrogen bond N7-H···O4 2.22 Å | 15.84 |
| 5 | C1-C2-C3-O4 61°; C2-C3-O4-H14 -58°; C2-C3-C5-C6 -178°; C3-C5-C6-N7 -59°; C5-C6-N7-H19 -52° | 15.98 |

CC[C@@H](O)CF:

| conformer | shape | ΔE (kJ/mol) |
| --- | --- | --- |
| 1 | C1-C2-C3-O4 61°; C2-C3-O4-H13 177°; C2-C3-C5-F6 -179° | 0.00 |
| 2 | C1-C2-C3-O4 173°; C2-C3-O4-H13 175°; C2-C3-C5-F6 -178° | 2.82 |
| 3 | C1-C2-C3-O4 60°; C2-C3-O4-H13 69°; C2-C3-C5-F6 -63° | 3.78 |
| 4 | C1-C2-C3-O4 175°; C2-C3-O4-H13 66°; C2-C3-C5-F6 -59° | 4.77 |
| 5 | C1-C2-C3-O4 65°; C2-C3-O4-H13 -62°; C2-C3-C5-F6 62° | 8.26 |